## Conformers (calculated, gas phase, atoms numbered as in the SMILES, hydrogens last, machine-learned potential, ±0.4 kJ/mol)

### CC(=O)NC[C@@](N)(Cl)C#N

conformer,shape,ΔE (kJ/mol)
1,C1-C2-N4-C5 178°; C2-N4-C5-C6 -88°; N4-C5-C6-N7 55°; C5-C6-N7-H17 43°,0.0
2,C1-C2-N4-C5 173°; C2-N4-C5-C6 118°; N4-C5-C6-N7 -61°; C5-C6-N7-H17 50°,8.3
3,C1-C2-N4-C5 -175°; C2-N4-C5-C6 87°; N4-C5-C6-N7 -54°; C5-C6-N7-H17 -158°; hydrogen bond N7-H···O3 2.16 Å,9.4
4,C1-C2-N4-C5 172°; C2-N4-C5-C6 -109°; N4-C5-C6-N7 177°; C5-C6-N7-H17 -179°,10.1
5,C1-C2-N4-C5 176°; C2-N4-C5-C6 -111°; N4-C5-C6-N7 178°; C5-C6-N7-H17 -179°,10.9

### O=[N+]([O-])[C@@H]1CCC[C@@H]1O

conformer,shape,ΔE (kJ/mol)
1,O1-N2-C4-C5 124°; C7-C8-O9-H18 -175°; hydrogen bond O9-H···O1 2.09 Å,0.0
2,O1-N2-C4-C5 70°; C7-C8-O9-H18 -153°; hydrogen bond O9-H···O1 1.96 Å,1.5
3,O1-N2-C4-C5 94°; C7-C8-O9-H18 -57°; hydrogen bond O9-H···O1 2.13 Å,3.4
4,O1-N2-C4-C5 -157°; C7-C8-O9-H18 -162°,6.9
5,O1-N2-C4-C5 178°; C7-C8-O9-H18 82°,10.6

### O=[N+]([O-])[C@@H]1CCC[C@H]1O

conformer,shape,ΔE (kJ/mol)
1,O1-N2-C4-C5 152°; C7-C8-O9-H18 178°; hydrogen bond O9-H···O1 2.23 Å,0.0
2,O1-N2-C4-C5 69°; C7-C8-O9-H18 -62°,4.4
3,O1-N2-C4-C5 -115°; C7-C8-O9-H18 -74°,7.0
4,O1-N2-C4-C5 59°; C7-C8-O9-H18 49°,9.3